Bonds broken and formed (calculated, isolated molecules, 298.15 K, bond dissociation enthalpies in kJ/mol, ±2 kJ/mol)

CC(=O)NNC(C(=O)O)[N+](=O)[O-] + methane (C) → N-methylacetamide (CNC(C)=O) + NC(C(=O)O)[N+](=O)[O-]
Broken: N-N in CC(=O)NNC(C(=O)O)[N+](=O)[O-] 316, C-H in methane (C) 438
Formed: N-C in N-methylacetamide (CNC(C)=O) 394, N-H in NC(C(=O)O)[N+](=O)[O-] 442
ΔH = 754 - 836 = -82 kJ/mol